A relaxed molecule: calculated positions (bohr); atoms in the order of the SMILES, hydrogens last

{"atoms": ["C", "N", "C", "C", "N", "O", "O", "C", "C", "C", "C", "C", "C", "F", "F", "F", "C", "C", "H", "H", "H", "H", "H", "H", "H", "H", "H", "H", "H"],
 "positions": [[3.692, 3.321, -0.964], [1.962, 3.202, 1.153], [2.701, 2.857, 3.566], [4.913, 2.015, 4.546], [6.788, 0.623, 3.205], [6.15, -0.586, 1.315], [8.931, 0.604, 4.091], [-0.707, 3.325, 0.596], [-1.799, 0.867, -0.384], [-0.502, -1.404, -0.155], [-1.579, -3.64, -1.034], [-3.955, -3.595, -2.138], [-5.178, -5.974, -3.072], [-7.184, -6.606, -1.656], [-3.6, -7.941, -3.049], [-6.025, -5.713, -5.444], [-5.268, -1.327, -2.381], [-4.186, 0.89, -1.511], [3.977, 1.497, -1.874], [2.92, 4.658, -2.326], [5.513, 4.011, -0.309], [1.309, 3.46, 4.947], [5.362, 2.261, 6.512], [-1.701, 3.87, 2.321], [-1.029, 4.814, -0.798], [1.364, -1.446, 0.683], [-0.561, -5.399, -0.865], [-7.113, -1.303, -3.258], [-5.195, 2.658, -1.715]]}

Bonds of each atom but hydrogen, with their lengths:
C1: N2 2.737, H19 2.058, H20 2.059, H21 2.055
N2: C1 2.737, C3 2.547, C8 2.729
C3: N2 2.547, C4 2.562, H22 2.051
C4: C3 2.562, N5 2.693, H23 2.032
N5: C4 2.693, O6 2.333, O7 2.319
O6: N5 2.333
O7: N5 2.319
C8: N2 2.729, C9 2.863, H24 2.064, H25 2.065
C9: C8 2.863, C10 2.625, C18 2.640
C10: C9 2.625, C11 2.633, H26 2.046
C11: C10 2.633, C12 2.620, H27 2.039
C12: C11 2.620, C13 2.833, C17 2.632
C13: C12 2.833, F14 2.535, F15 2.522, F16 2.532
F14: C13 2.535
F15: C13 2.522
F16: C13 2.532
C17: C12 2.632, C18 2.616, H28 2.043
C18: C9 2.640, C17 2.616, H29 2.046

Double bonds: C3=C4, N5=O6
Aromatic bonds: C9:C10, C9:C18, C10:C11, C11:C12, C12:C17, C17:C18

SMILES: CN(/C=C\[N+](=O)[O-])Cc1ccc(C(F)(F)F)cc1